**Proton affinities (calculated, gas phase, 298.15 K, machine-learned potential, ±2 kJ/mol)**

C=CCOC(C=C)CC(C)=O

ion formed: atom | proton affinity (kJ/mol)
C=CC[OH+]C(C=C)CC(C)=O: O | 903.8
C=CCOC(C=C)CC(C)=[OH+]: O | 900.5

C=CCc1cc(CO)no1

C=CCc1cc(CO)[nH+]o1: N | 905.1
C=CCc1cc(C[OH2+])no1: O | 809.0

COOCC(=O)NCCN

COOCC(=O)NCC[NH3+]: N | 977.2